Computed conformers (isolated molecules, atoms numbered as in the SMILES, hydrogens last, from a machine-learned potential, ±0.004 eV)

c1ccc(N2CCCCC2)cc1

{"conformer": "1", "shape": "C3-C4-N5-C6 -9°", "relative_energy_ev": 0.000}
{"conformer": "2", "shape": "C3-C4-N5-C6 -164°", "relative_energy_ev": 0.213}
{"conformer": "3", "shape": "C3-C4-N5-C6 -2°", "relative_energy_ev": 0.221}

BrN1CCN(Br)CC1

{"conformer": "1", "shape": "Br1 on N2 equatorial; Br6 on N5 equatorial", "relative_energy_ev": 0.000}
{"conformer": "2", "shape": "Br1 on N2 equatorial; Br6 on N5 axial", "relative_energy_ev": 0.047}
{"conformer": "3", "shape": "Br1 on N2 axial; Br6 on N5 axial", "relative_energy_ev": 0.097}

BrN1CCN(C2CC2)CC1

{"conformer": "1", "shape": "C4-N5-C6-C7 -84°; Br1 on N2 equatorial; C6 on N5 equatorial", "relative_energy_ev": 0.000}
{"conformer": "2", "shape": "C4-N5-C6-C7 84°; Br1 on N2 axial; C6 on N5 equatorial", "relative_energy_ev": 0.063}
{"conformer": "3", "shape": "C4-N5-C6-C7 53°; Br1 on N2 equatorial; C6 on N5 equatorial", "relative_energy_ev": 0.185}
{"conformer": "4", "shape": "C4-N5-C6-C7 -148°; Br1 on N2 axial; C6 on N5 equatorial", "relative_energy_ev": 0.244}

BrN1CCNCC1

{"conformer": "1", "shape": "Br1 on N2 axial", "relative_energy_ev": 0.000}
{"conformer": "2", "shape": "Br1 on N2 axial", "relative_energy_ev": 0.043}
{"conformer": "3", "shape": "differs in other angles", "relative_energy_ev": 0.323}

C#CN1CCN(C#C)CC1

{"conformer": "1", "shape": "differs in other angles", "relative_energy_ev": 0.000}
{"conformer": "2", "shape": "differs in other angles", "relative_energy_ev": 0.023}
{"conformer": "3", "shape": "differs in other angles", "relative_energy_ev": 0.042}
{"conformer": "4", "shape": "differs in other angles", "relative_energy_ev": 0.289}

C#CN1CCN(C#N)CC1

{"conformer": "1", "shape": "differs in other angles", "relative_energy_ev": 0.000}
{"conformer": "2", "shape": "differs in other angles", "relative_energy_ev": 0.276}